## Calculated isomers of C11H19NO2S (gas phase, 298.15 K, ±0.011 eV)

isomer: relative enthalpy (eV)
O=[N+]([O-])[C@@H]1CCC[C@H]2CCCCCS[C@@H]21: 0.122
O=[N+]([O-])[C@@H]1CCC[C@H]2CCCCCS[C@H]21: 0.053
O=[N+]([O-])[C@@H]1CCC[C@@H]2CCCCCS[C@H]21: 0.004
O=[N+]([O-])[C@@H]1CCC[C@@H]2CCCCCS[C@@H]21: 0.000